Computed positions (pm), relaxed molecules. Atoms in the order of the SMILES, hydrogens last

C[S@@](=O)c1ccnc(C=O)n1:

atom x y z
C1 34.6 159.9 -215.7
S2 -127.0 99.4 -165.2
O3 -175.0 4.7 -268.4
C4 -64.1 -2.3 -30.3
C5 -90.9 -138.4 -30.9
C6 -44.3 -208.9 79.1
N7 22.1 -149.9 178.8
C8 41.8 -18.5 167.0
C9 118.8 44.4 279.4
O10 151.6 160.2 281.1
N11 1.1 59.8 67.0
H12 94.2 75.3 -249.1
H13 17.4 229.2 -297.6
H14 80.1 210.4 -130.7
H15 -144.2 -183.7 -113.1
H16 -60.1 -315.6 88.3
H17 143.6 -25.9 360.3

Bonds of each atom but hydrogen, with their lengths:
C1: S2 179.8, H12 108.7, H13 108.7, H14 108.8
S2: C1 179.8, O3 148.1, C4 180.3
O3: S2 148.1
C4: S2 180.3, C5 138.7, N11 132.6
C5: C4 138.7, C6 138.7, H15 107.9
C6: C5 138.7, N7 133.5, H16 108.3
N7: C6 133.5, C8 133.4
C8: N7 133.4, C9 150.1, N11 133.4
C9: C8 150.1, O10 120.4, H17 110.0
O10: C9 120.4
N11: C4 132.6, C8 133.4

Double bonds: S2=O3, C9=O10
Aromatic bonds: C4:C5, C4:N11, C5:C6, C6:N7, N7:C8, C8:N11

C[S@@](=O)/C=C\C(=O)OCS:

atom x y z
C1 -157.5 -123.2 186.9
S2 22.0 -132.9 201.7
O3 51.3 -253.4 282.5
C4 50.7 -185.8 32.8
C5 69.6 -108.3 -74.2
C6 56.0 38.3 -66.8
O7 4.6 98.1 25.0
O8 108.3 97.8 -175.1
C9 97.9 240.6 -176.4
S10 -65.4 301.2 -220.0
H11 -183.1 -44.4 116.6
H12 -194.2 -220.4 154.9
H13 -194.5 -99.9 286.4
H14 62.5 -293.5 28.5
H15 96.7 -151.0 -169.7
H16 128.0 280.1 -79.9
H17 165.8 273.0 -254.4
H18 -118.6 283.8 -98.6

Bonds of each atom but hydrogen, with their lengths:
C1: S2 180.4, H11 108.7, H12 108.7, H13 108.7
S2: C1 180.4, O3 148.0, C4 179.3
O3: S2 148.0
C4: S2 179.3, C5 133.5, H14 108.4
C5: C4 133.5, C6 147.4, H15 108.1
C6: C5 147.4, O7 121.0, O8 134.2
O7: C6 121.0
O8: C6 134.2, C9 143.2
C9: O8 143.2, S10 179.6, H16 108.5, H17 108.4
S10: C9 179.6, H18 133.7

Double bonds: S2=O3, C4=C5, C6=O7

C4=C5 Z: S2 and C6 on the same side

C#CN(CC)C(=O)O:

atom x y z
C1 4.6 -213.1 167.1
C2 25.4 -111.6 106.0
N3 39.8 4.9 39.2
C4 -78.1 90.5 21.0
C5 -160.6 47.7 -98.6
C6 154.8 36.9 -28.4
O7 167.2 135.3 -97.1
O8 251.8 -53.7 -8.2
H9 -10.9 -303.1 221.0
H10 -41.5 192.1 9.1
H11 -135.5 84.0 113.2
H12 -192.8 -55.8 -87.9
H13 -249.2 110.4 -107.6
H14 -102.3 57.3 -190.0
H15 327.3 -21.7 -58.6

Bonds of each atom but hydrogen, with their lengths:
C1: C2 120.3, H9 106.0
C2: C1 120.3, N3 135.1
N3: C2 135.1, C4 146.8, C6 137.2
C4: N3 146.8, C5 151.5, H10 108.6, H11 108.8
C5: C4 151.5, H12 108.9, H13 108.9, H14 108.8
C6: N3 137.2, O7 120.6, O8 134.3
O7: C6 120.6
O8: C6 134.3, H15 96.3

Double bond: C6=O7
Triple bond: C1#C2

C/C(=C/c1ccccc1)C1CC1:

atom x y z
C1 -146.9 -166.3 195.0
C2 -74.5 -86.3 90.7
C3 44.6 -30.9 119.8
C4 128.5 52.5 32.1
C5 267.3 35.1 33.5
C6 350.0 113.0 -46.4
C7 295.5 211.1 -128.5
C8 157.9 231.2 -129.1
C9 75.3 152.9 -49.4
C10 -136.9 -75.4 -43.4
C11 -248.8 -167.2 -85.9
C12 -277.9 -22.7 -58.9
H13 -249.8 -131.9 207.4
H14 -151.4 -271.8 167.5
H15 -96.9 -158.1 291.3
H16 86.2 -50.9 218.0
H17 310.2 -40.8 97.5
H18 457.0 97.1 -44.5
H19 359.6 272.3 -190.4
H20 114.9 308.7 -191.0
H21 -31.4 170.9 -48.4
H22 -69.1 -46.6 -122.4
H23 -285.3 -239.5 -14.8
H24 -248.2 -200.6 -188.5
H25 -297.7 42.6 -142.5
H26 -332.1 1.1 31.4

Bonds of each atom but hydrogen, with their lengths:
C1: C2 150.1, H13 109.2, H14 109.1, H15 108.8
C2: C1 150.1, C3 134.5, C10 148.3
C3: C2 134.5, C4 147.3, H16 108.5
C4: C3 147.3, C5 139.9, C9 139.8
C5: C4 139.9, C6 138.9, H17 108.2
C6: C5 138.9, C7 139.0, H18 108.2
C7: C6 139.0, C8 139.1, H19 108.1
C8: C7 139.1, C9 138.9, H20 108.1
C9: C4 139.8, C8 138.9, H21 108.2
C10: C2 148.3, C11 150.8, C12 151.3, H22 108.0
C11: C10 150.8, C12 149.9, H23 107.8, H24 107.9
C12: C10 151.3, C11 149.9, H25 107.9, H26 108.0

Double bond: C2=C3
Aromatic bonds: C4:C5, C4:C9, C5:C6, C6:C7, C7:C8, C8:C9

C2=C3 Z: C10 and C4 on the same side

O=C(O)C[C@@H](O)/C=C/Cl:

atom x y z
O1 194.8 12.9 -42.8
C2 107.3 54.9 -114.7
O3 122.8 165.0 -189.8
C4 -27.4 -9.1 -133.3
C5 -74.2 -83.2 -7.6
O6 14.2 -187.0 27.4
C7 -100.2 13.6 104.7
C8 -44.8 1.1 224.5
Cl9 -75.5 112.4 352.9
H10 212.6 196.9 -173.9
H11 -17.8 -80.7 -215.2
H12 -99.5 66.5 -163.7
H13 -168.8 -131.8 -32.7
H14 102.6 -148.0 28.8
H15 -167.9 95.8 84.6
H16 21.9 -79.4 250.9

Bonds of each atom but hydrogen, with their lengths:
O1: C2 120.8
C2: O1 120.8, O3 134.2, C4 150.3
O3: C2 134.2, H10 96.6
C4: C2 150.3, C5 153.2, H11 109.2, H12 108.8
C5: C4 153.2, O6 140.8, C7 150.5, H13 109.3
O6: C5 140.8, H14 96.6
C7: C5 150.5, C8 132.6, H15 108.4
C8: C7 132.6, Cl9 172.7, H16 107.8
Cl9: C8 172.7

Double bonds: O1=C2, C7=C8

C5 [C@@H]: H13, O6, C7 clockwise seen from C4
C7=C8 E: C5 and Cl9 on opposite sides

Cc1ccc([C@@H]2C(=O)OC[C@H]2C)cc1:

atom x y z
C1 -416.2 47.3 140.2
C2 -280.1 21.0 82.2
C3 -242.8 74.3 -40.9
C4 -117.8 47.2 -95.6
C5 -26.6 -33.6 -28.4
C6 110.4 -56.9 -84.4
C7 160.5 -200.5 -73.5
O8 97.8 -302.0 -80.2
O9 295.0 -199.5 -54.4
C10 343.6 -64.5 -52.3
C11 223.3 21.9 -17.2
C12 235.2 166.2 -61.4
C13 -63.6 -87.3 94.9
C14 -188.4 -60.2 149.2
H15 -487.2 -29.3 108.7
H16 -413.2 46.7 249.0
H17 -454.7 143.7 107.5
H18 -312.2 137.5 -94.8
H19 -91.1 89.4 -191.7
H20 110.5 -33.4 -191.4
H21 424.2 -59.6 20.4
H22 382.6 -39.8 -151.3
H23 207.3 17.3 90.8
H24 144.7 221.5 -36.7
H25 319.3 215.7 -12.8
H26 250.2 172.1 -169.4
H27 4.9 -152.0 148.2
H28 -215.3 -103.1 244.8

Bonds of each atom but hydrogen, with their lengths:
C1: C2 150.3, H15 109.1, H16 108.8, H17 108.8
C2: C1 150.3, C3 139.2, C14 139.6
C3: C2 139.2, C4 139.1, H18 108.2
C4: C3 139.1, C5 139.1, H19 108.3
C5: C4 139.1, C6 149.8, C13 139.5
C6: C5 149.8, C7 152.5, C11 153.2, H20 109.6
C7: C6 152.5, O8 119.5, O9 135.9
O8: C7 119.5
O9: C7 135.9, C10 143.5
C10: O9 143.5, C11 152.2, H21 108.7, H22 109.2
C11: C6 153.2, C10 152.2, C12 151.4, H23 109.3
C12: C11 151.4, H24 108.9, H25 109.0, H26 109.2
C13: C5 139.5, C14 138.8, H27 108.3
C14: C2 139.6, C13 138.8, H28 108.2

Double bond: C7=O8
Aromatic bonds: C2:C3, C2:C14, C3:C4, C4:C5, C5:C13, C13:C14

CSC[C@@H](C#N)CO:

atom x y z
C1 -30.0 -181.2 204.3
S2 -148.0 -109.5 88.7
C3 -38.4 -79.2 -50.8
C4 51.5 43.9 -31.7
C5 153.1 47.5 -137.6
N6 228.6 53.6 -225.0
C7 -28.2 174.8 -35.7
O8 -93.2 193.5 -159.5
H9 47.1 -110.1 233.2
H10 -86.1 -209.1 293.2
H11 15.8 -270.3 161.8
H12 -102.2 -63.0 -137.6
H13 21.7 -168.2 -68.8
H14 103.4 37.6 64.0
H15 -106.1 169.4 39.9
H16 38.0 258.4 -12.2
H17 -26.8 211.7 -226.5

Bonds of each atom but hydrogen, with their lengths:
C1: S2 180.1, H9 108.8, H10 108.8, H11 108.8
S2: C1 180.1, C3 180.0
C3: S2 180.0, C4 153.6, H12 108.9, H13 108.9
C4: C3 153.6, C5 146.8, C7 153.3, H14 109.0
C5: C4 146.8, N6 115.7
N6: C5 115.7
C7: C4 153.3, O8 141.1, H15 108.7, H16 109.2
O8: C7 141.1, H17 96.1

Triple bond: C5#N6

C4 [C@@H]: H14, C5, C7 clockwise seen from C3

ClC[C@H]1C=C[C@H](C2CCC2)C=C1:

atom x y z
Cl1 -423.8 -234.8 172.7
C2 -246.2 -252.7 161.0
C3 -189.0 -174.8 42.7
C4 -207.6 -27.0 59.8
C5 -106.9 60.4 61.2
C6 36.8 23.7 41.0
C7 94.1 96.4 -80.5
C8 107.4 250.3 -75.5
C9 240.2 236.4 -153.1
C10 246.3 89.0 -107.2
C11 55.6 -124.2 27.5
C12 -44.5 -212.2 26.3
H13 -204.3 -217.0 254.7
H14 -226.7 -359.0 150.6
H15 -244.5 -207.8 -45.9
H16 -309.3 7.7 73.0
H17 -128.7 165.7 74.9
H18 94.7 58.5 127.6
H19 38.8 66.2 -169.7
H20 28.0 310.2 -119.5
H21 125.1 283.8 26.8
H22 223.9 243.4 -260.4
H23 322.5 301.7 -125.2
H24 301.2 79.3 -13.3
H25 282.4 14.6 -177.7
H26 157.3 -159.5 15.0
H27 -22.7 -317.7 13.5

Bonds of each atom but hydrogen, with their lengths:
Cl1: C2 178.9
C2: Cl1 178.9, C3 152.8, H13 108.7, H14 108.6
C3: C2 152.8, C4 149.9, C12 150.2, H15 109.6
C4: C3 149.9, C5 133.3, H16 108.3
C5: C4 133.3, C6 149.7, H17 108.4
C6: C5 149.7, C7 152.7, C11 149.7, H18 109.8
C7: C6 152.7, C8 154.6, C10 154.7, H19 109.2
C8: C7 154.6, C9 154.4, H20 108.8, H21 109.1
C9: C8 154.4, C10 154.5, H22 108.8, H23 108.7
C10: C7 154.7, C9 154.5, H24 109.2, H25 108.7
C11: C6 149.7, C12 133.3, H26 108.4
C12: C3 150.2, C11 133.3, H27 108.5

Double bonds: C4=C5, C11=C12

C6 [C@H]: H18, C7, C11 anticlockwise seen from C5